Calculated enthalpies of homolysis (gas phase, 298.15 K, ±0.02 eV)

**C=Cc1cnc(F)cn1**

{"bond": "C-F", "radicals_formed": "C=Cc1cn[c]cn1 + fluorine atom ([F])", "enthalpy_of_homolysis_ev": 5.429}
{"bond": "C-C", "radicals_formed": "vinyl radical ([CH]=C) + Fc1cn[c]cn1", "enthalpy_of_homolysis_ev": 4.975}
{"bond": "C-H", "radicals_formed": "[CH]=Cc1cnc(F)cn1 + hydrogen atom ([H])", "enthalpy_of_homolysis_ev": 4.847}
{"bond": "C-H", "radicals_formed": "C=Cc1[c]nc(F)cn1 + hydrogen atom ([H])", "enthalpy_of_homolysis_ev": 4.693}
{"bond": "C-H", "radicals_formed": "C=Cc1cnc(F)[c]n1 + hydrogen atom ([H])", "enthalpy_of_homolysis_ev": 4.673}
{"bond": "C-H", "radicals_formed": "C=[C]c1cnc(F)cn1 + hydrogen atom ([H])", "enthalpy_of_homolysis_ev": 4.616}

**C=Cc1cnc(NC(C)=O)cn1**

{"bond": "C-C", "radicals_formed": "vinyl radical ([CH]=C) + CC(=O)Nc1cn[c]cn1", "enthalpy_of_homolysis_ev": 4.947}
{"bond": "C-H", "radicals_formed": "[CH]=Cc1cnc(NC(C)=O)cn1 + hydrogen atom ([H])", "enthalpy_of_homolysis_ev": 4.840}
{"bond": "C-N", "radicals_formed": "C=Cc1cn[c]cn1 + CC([NH])=O", "enthalpy_of_homolysis_ev": 4.786}
{"bond": "C-H", "radicals_formed": "C=Cc1cnc(NC(C)=O)[c]n1 + hydrogen atom ([H])", "enthalpy_of_homolysis_ev": 4.683}
{"bond": "C-H", "radicals_formed": "C=Cc1[c]nc(NC(C)=O)cn1 + hydrogen atom ([H])", "enthalpy_of_homolysis_ev": 4.655}
{"bond": "C-H", "radicals_formed": "C=[C]c1cnc(NC(C)=O)cn1 + hydrogen atom ([H])", "enthalpy_of_homolysis_ev": 4.580}
{"bond": "N-H", "radicals_formed": "C=Cc1cnc([N]C(C)=O)cn1 + hydrogen atom ([H])", "enthalpy_of_homolysis_ev": 4.388}
{"bond": "C-H", "radicals_formed": "[CH2]C(=O)Nc1cnc(C=C)cn1 + hydrogen atom ([H])", "enthalpy_of_homolysis_ev": 4.245}
{"bond": "C-C", "radicals_formed": "C=Cc1cnc(N[C]=O)cn1 + methyl radical ([CH3])", "enthalpy_of_homolysis_ev": 3.867}
{"bond": "C-N", "radicals_formed": "C=Cc1cnc([NH])cn1 + acetyl radical (C[C]=O)", "enthalpy_of_homolysis_ev": 3.620}